Calculated conformers of COC(Cc1ccccc1)(OC)c1cccs1 (isolated molecules, atoms numbered as in the SMILES, hydrogens last, ±0.1 kcal/mol)

conformer: shape | ΔE (kcal/mol)
- 1: C1-O2-C3-C4 177°; O2-C3-C4-C5 68°; C3-C4-C5-C6 99°; O2-C3-O11-C12 61°; O2-C3-C13-C14 -39° | 0.00
- 2: C1-O2-C3-C4 178°; O2-C3-C4-C5 170°; C3-C4-C5-C6 -103°; O2-C3-O11-C12 56°; O2-C3-C13-C14 141° | 0.49
- 3: C1-O2-C3-C4 56°; O2-C3-C4-C5 170°; C3-C4-C5-C6 76°; O2-C3-O11-C12 -52°; O2-C3-C13-C14 -25° | 0.87
- 4: C1-O2-C3-C4 69°; O2-C3-C4-C5 -65°; C3-C4-C5-C6 -70°; O2-C3-O11-C12 -56°; O2-C3-C13-C14 -11° | 2.81